## Electron affinities of radicals, computed (gas phase, 298.15 K, ±0.5 kcal/mol)

radical: anion, electron affinity (kcal/mol)
- C=Cc1ccc2c([NH])c[nH]c2c1: C=Cc1ccc2c([NH-])c[nH]c2c1, 26.2
- C=Cc1ccc2c(c1)[N]C=C2N: C=Cc1ccc2c(N)c[n-]c2c1, 45.8